## Electron affinities of radicals, computed (gas phase, 298.15 K, from a machine-learned potential, ±0.6 kcal/mol)

| radical | anion | electron affinity (kcal/mol) |
| --- | --- | --- |
| [O]NC1CCCC1C(F)F | [O-]NC1CCCC1C(F)F | 22.2 |
| O[N]C1CCCC1C(F)F | O[N-]C1CCCC1C(F)F | 16.2 |
| COC(=O)c1ncc(C[O])cn1 | COC(=O)c1ncc(C[O-])cn1 | 63.4 |
| [CH2]C(=O)Nc1cccc(C(C)=O)n1 | [CH2-]C(=O)Nc1cccc(C(C)=O)n1 | 51.9 |
| CC(=O)[N]c1cccc(C(C)=O)n1 | CC(=O)[N-]c1cccc(C(C)=O)n1 | 73.9 |
| [CH2]C(=O)c1cccc(NC(C)=O)n1 | [CH2-]C(=O)c1cccc(NC(C)=O)n1 | 50.1 |
| [CH2]C(=O)NCCc1cccc(OC(C)=O)c1 | [CH2-]C(=O)NCCc1cccc(OC(C)=O)c1 | 39.1 |
| CC(=O)[N]CCc1cccc(OC(C)=O)c1 | CC(=O)[N-]CCc1cccc(OC(C)=O)c1 | 66.9 |
| [CH2]C(=O)Oc1cccc(CCNC(C)=O)c1 | [CH2-]C(=O)Oc1cccc(CCNC(C)=O)c1 | 60.5 |
| [C]#CC(O)C(=O)OCO | [C-]#CC(O)C(=O)OCO | 82.7 |
| C#C[C](O)C(=O)OCO | C#C[C-](O)C(=O)OCO | 44.1 |
| C#CC([O])C(=O)OCO | C#CC([O-])C(=O)OCO | 81.9 |
| C=C([O])Cc1cccs1 | C=C([O-])Cc1cccs1 | 48.1 |
| [NH]C(C(=O)NCC1CO1)C1CCC1 | [NH-]C(C(=O)NCC1CO1)C1CCC1 | 40.6 |
| N[C](C(=O)NCC1CO1)C1CCC1 | N[C-](C(=O)NCC1CO1)C1CCC1 | 27.8 |
| NC(C(=O)[N]CC1CO1)C1CCC1 | NC(C(=O)[N-]CC1CO1)C1CCC1 | 73.0 |